# Conformers (computed, isolated molecules, atoms numbered as in the SMILES, hydrogens last, from a machine-learned potential, ±0.4 kJ/mol)

## O=Cc1ccc(-c2ccc(F)cc2)s1

| conformer | shape | energy above the lowest (kJ/mol) |
| --- | --- | --- |
| 1 | O1-C2-C3-C4 180°; C5-C6-C7-C8 29° | 0.00 |
| 2 | O1-C2-C3-C4 0°; C5-C6-C7-C8 29° | 5.36 |

## NS(=O)(=O)c1cscn1

| conformer | shape | energy above the lowest (kJ/mol) |
| --- | --- | --- |
| 1 | H10-N1-S2-O3 -49°; N1-S2-C5-C6 130° | 0.00 |
| 2 | H10-N1-S2-O3 -130°; N1-S2-C5-C6 -121° | 3.88 |

13
NS(=O)(=O)c1cscn1 conformer 1, 0.00 kJ/mol
N 1.824 -0.558 1.291
S 1.497 0.391 0.011
O 2.201 -0.161 -1.093
O 1.668 1.741 0.428
C -0.226 0.190 -0.300
C -1.094 1.227 -0.454
S -2.647 0.603 -0.790
C -2.013 -0.994 -0.686
N -0.740 -1.072 -0.426
H 1.689 -1.539 1.090
H 1.373 -0.253 2.141
H -0.884 2.280 -0.385
H -2.648 -1.854 -0.827

13
NS(=O)(=O)c1cscn1 conformer 2, 3.88 kJ/mol
N 2.136 -0.050 -0.515
S 0.804 0.825 -0.864
O 0.986 2.136 -0.342
O 0.469 0.587 -2.231
C -0.449 0.042 0.085
C -1.572 -0.495 -0.469
S -2.568 -1.098 0.778
C -1.399 -0.588 1.937
N -0.345 -0.007 1.448
H 2.507 -0.522 -1.325
H 2.815 0.471 0.017
H -1.831 -0.550 -1.511
H -1.555 -0.752 2.991